# Enthalpies of homolysis, computed (isolated molecules, 298.15 K, from a machine-learned potential, ±0.5 kcal/mol)

## OCC1C=C1c1ccc(Cl)cc1

bond: radicals formed, enthalpy of homolysis (kcal/mol)
C-O: hydroxyl radical ([OH]) + [CH2]C1C=C1c1ccc(Cl)cc1, 90.5
C-C: [CH2]O + Clc1ccc(C2=C[CH]2)cc1, 86.7
C-C: OCC1[C]=C1 + Clc1cc[c]cc1, 117.7
C-Cl: OCC1C=C1c1cc[c]cc1 + chlorine atom ([Cl]), 97.1
O-H: [O]CC1C=C1c1ccc(Cl)cc1 + hydrogen atom ([H]), 104.9
C-H: O[CH]C1C=C1c1ccc(Cl)cc1 + hydrogen atom ([H]), 91.8
C-H: OC[C]1C=C1c1ccc(Cl)cc1 + hydrogen atom ([H]), 98.0
C-H: OCC1[C]=C1c1ccc(Cl)cc1 + hydrogen atom ([H]), 108.8
C-H: OCC1C=C1c1[c]cc(Cl)cc1 + hydrogen atom ([H]), 113.6
C-H: OCC1C=C1c1c[c]c(Cl)cc1 + hydrogen atom ([H]), 114.4

## COc1nnccc1O

C-O: methyl radical ([CH3]) + [O]c1nnccc1O, 70.0
C-O: methoxy radical (C[O]) + Oc1[c]nncc1, 105.3
C-O: COc1[c]ccnn1 + hydroxyl radical ([OH]), 114.1
C-H: [CH2]Oc1nnccc1O + hydrogen atom ([H]), 99.6
C-H: COc1nn[c]cc1O + hydrogen atom ([H]), 109.4
C-H: COc1nnc[c]c1O + hydrogen atom ([H]), 114.3
O-H: COc1nnccc1[O] + hydrogen atom ([H]), 93.0

## CC(C)CS

C-C: methyl radical ([CH3]) + C[CH]CS, 87.3
C-C: isopropyl radical (C[CH]C) + [CH2]S, 82.0
C-S: [CH2]C(C)C + sulfanyl radical ([SH]), 75.0
C-H: [CH2]C(C)CS + hydrogen atom ([H]), 101.9
C-H: C[C](C)CS + hydrogen atom ([H]), 95.1
C-H: CC(C)[CH]S + hydrogen atom ([H]), 94.1
S-H: CC(C)C[S] + hydrogen atom ([H]), 86.7

## N#Cc1ccc(CCO)cc1

C-C: [C]#N + OCCc1cc[c]cc1, 133.9
C-C: N#Cc1cc[c]cc1 + [CH2]CO, 104.5
C-C: [CH2]c1ccc(C#N)cc1 + [CH2]O, 74.6
C-O: [CH2]Cc1ccc(C#N)cc1 + hydroxyl radical ([OH]), 95.1
C-H: N#Cc1[c]cc(CCO)cc1 + hydrogen atom ([H]), 114.4
C-H: N#Cc1c[c]c(CCO)cc1 + hydrogen atom ([H]), 113.5
C-H: N#Cc1ccc([CH]CO)cc1 + hydrogen atom ([H]), 89.5
C-H: N#Cc1ccc(C[CH]O)cc1 + hydrogen atom ([H]), 95.5
O-H: N#Cc1ccc(CC[O])cc1 + hydrogen atom ([H]), 105.7

## C=CN1CCC(N)CC1=O

C-N: vinyl radical ([CH]=C) + NC1CC[N]C(=O)C1, 107.5
C-N: C=CN1CC[CH]CC1=O + amino radical ([NH2]), 87.0
C-H: [CH]=CN1CCC(N)CC1=O + hydrogen atom ([H]), 111.9
C-H: C=[C]N1CCC(N)CC1=O + hydrogen atom ([H]), 112.1
C-H: C=CN1[CH]CC(N)CC1=O + hydrogen atom ([H]), 93.0
C-H: C=CN1C[CH]C(N)CC1=O + hydrogen atom ([H]), 100.2
C-H: C=CN1CC[C](N)CC1=O + hydrogen atom ([H]), 91.6
N-H: C=CN1CCC([NH])CC1=O + hydrogen atom ([H]), 101.1
C-H: C=CN1CCC(N)[CH]C1=O + hydrogen atom ([H]), 94.3

## CC(C)(C)c1cccc(C(=O)OCC#N)c1

C-C: methyl radical ([CH3]) + C[C](C)c1cccc(C(=O)OCC#N)c1, 76.1
C-C: tert-butyl radical (C[C](C)C) + N#CCOC(=O)c1c[c]ccc1, 99.4
C-C: CC(C)(C)c1c[c]ccc1 + N#CCO[C]=O, 110.3
C-O: CC(C)(C)c1cccc([C]=O)c1 + N#CC[O], 100.9
C-O: CC(C)(C)c1cccc(C([O])=O)c1 + [CH2]C#N, 76.5
C-C: [CH2]OC(=O)c1cccc(C(C)(C)C)c1 + [C]#N, 114.3
C-H: [CH2]C(C)(C)c1cccc(C(=O)OCC#N)c1 + hydrogen atom ([H]), 102.3
C-H: CC(C)(C)c1[c]ccc(C(=O)OCC#N)c1 + hydrogen atom ([H]), 111.6
C-H: CC(C)(C)c1c[c]cc(C(=O)OCC#N)c1 + hydrogen atom ([H]), 112.9
C-H: CC(C)(C)c1cc[c]c(C(=O)OCC#N)c1 + hydrogen atom ([H]), 114.3
C-H: CC(C)(C)c1cccc(C(=O)O[CH]C#N)c1 + hydrogen atom ([H]), 90.1
C-H: CC(C)(C)c1[c]c(C(=O)OCC#N)ccc1 + hydrogen atom ([H]), 112.5